Vibrations (computed, isolated molecules, harmonic)

**O=C(Nc1cnc2cnncc2c1)N1CC[C@H]2CCCCC[C@@H]21, C17H21N5O**

Harmonic vibrations (cm^-1): 20, 23, 38, 72, 90, 94, 125, 142, 166, 172, 178, 187, 218, 287, 296, 304, 351, 362, 377, 411, 414, 438, 462, 478, 480, 508, 514, 534, 542, 563, 610, 653, 677, 713, 748, 763, 796, 814, 815, 827, 844, 861, 885, 901, 913, 922, 940, 948, 950, 962, 968, 971, 978, 1007, 1013, 1033, 1050, 1066, 1095, 1098, 1115, 1138, 1172, 1189, 1193, 1202, 1209, 1226, 1243, 1252, 1260, 1264, 1290, 1303, 1310, 1315, 1324, 1333, 1343, 1356, 1362, 1373, 1378, 1391, 1394, 1395, 1406, 1408, 1411, 1419, 1441, 1469, 1475, 1487, 1492, 1497, 1500, 1503, 1513, 1529, 1570, 1616, 1629, 1655, 1743, 3006, 3007, 3012, 3018, 3022, 3025, 3027, 3040, 3046, 3059, 3069, 3074, 3077, 3081, 3111, 3115, 3123, 3167, 3187, 3245, 3637
Zero-point energy: 232.9 kcal/mol
Entropy at 298.15 K (vibrations below 60 cm^-1 counted as 60): 592.3 J/(mol K)
Rotational constants (GHz): 0.795, 0.098, 0.090

**O=C(Nc1cnc2nncnc2c1)[C@H]1CCCSC1, C12H13N5OS**

Harmonic vibrations (cm^-1): 9, 28, 50, 55, 120, 130, 168, 174, 195, 208, 268, 311, 325, 338, 356, 405, 409, 459, 484, 486, 536, 539, 576, 577, 620, 686, 690, 706, 744, 776, 800, 810, 840, 842, 846, 883, 922, 940, 951, 960, 974, 979, 1004, 1014, 1039, 1068, 1080, 1104, 1116, 1145, 1159, 1200, 1218, 1247, 1250, 1277, 1296, 1304, 1325, 1327, 1340, 1370, 1388, 1389, 1404, 1455, 1467, 1470, 1473, 1486, 1500, 1500, 1550, 1560, 1597, 1660, 1762, 3029, 3032, 3035, 3041, 3058, 3075, 3086, 3112, 3115, 3126, 3208, 3259, 3628
Zero-point energy: 156.6 kcal/mol
Entropy at 298.15 K (vibrations below 60 cm^-1 counted as 60): 532.8 J/(mol K)
Rotational constants (GHz): 1.282, 0.121, 0.118